Reaction enthalpies from bond strengths, computed (isolated molecules, 298.15 K, bond dissociation enthalpies in kJ/mol, machine-learned potential, ±2 kJ/mol)

CSc1ccccc1O + C (methane) -> CSC (dimethyl sulfide) + Oc1ccccc1 (phenol): ΔH 35.8 kJ/mol
  broken: S-C in CSc1ccccc1O 376.0, C-H in C (methane) 438.0
  formed: S-C in CSC (dimethyl sulfide) 304.5, C-H in Oc1ccccc1 (phenol) 473.7

N#CCC(=N)OCC=O + O (water) -> N#CCC(=N)O + O=CCO: ΔH -4.5 kJ/mol
  broken: C-O in N#CCC(=N)OCC=O 412.3, O-H in O (water) 496.4
  formed: C-O in N#CCC(=N)O 459.0, O-H in O=CCO 454.2